**Calculated electron affinities of radicals (gas phase, 298.15 K, ±1.8 kJ/mol)**

| radical | anion | electron affinity (kJ/mol) |
| --- | --- | --- |
| [CH2]S(=O)C(O)S | [CH2-]S(=O)C(O)S | 226.3 |
| CS(=O)[C](O)S | CS(=O)[C-](O)S | 166.0 |
| CS(=O)C(O)[S] | CS(=O)C(O)[S-] | 290.4 |